Geometry and vibrations, computed (isolated molecules, Å, at the energy minimum)

**OCC[C@H]1CCC[C@@H](F)C1, C8H15FO**

25
OCC[C@H]1CCC[C@@H](F)C1 C8H15FO
H 0.403 -0.678 1.095
C 1.889 0.108 -0.218
H 0.615 1.736 1.556
C 0.441 0.025 0.256
H -3.435 0.760 0.461
C -2.403 0.833 0.118
H -0.440 0.174 -1.709
H 1.951 -1.591 -1.543
C 2.482 -1.210 -0.667
C -0.036 1.388 0.751
H -2.035 -1.258 0.444
F -2.746 -0.954 -1.402
H -1.810 2.334 1.549
H 2.761 -2.964 0.140
C -1.928 -0.521 -0.356
H 1.957 0.815 -1.050
H 3.528 -1.061 -0.948
H 0.055 2.112 -0.066
O 2.380 -2.129 0.415
H -1.560 0.687 2.094
H -0.210 -1.488 -1.163
C -1.485 1.345 1.224
C -0.495 -0.488 -0.839
H 2.504 0.506 0.593
H -2.383 1.519 -0.732

Harmonic vibrations (cm^-1): 42, 88, 154, 168, 193, 262, 284, 311, 368, 405, 410, 448, 484, 521, 549, 787, 834, 860, 888, 918, 928, 957, 976, 1033, 1044, 1067, 1088, 1102, 1117, 1136, 1160, 1188, 1204, 1236, 1261, 1284, 1289, 1303, 1318, 1333, 1346, 1379, 1386, 1397, 1401, 1414, 1416, 1456, 1478, 1489, 1492, 1498, 1512, 1535, 3007, 3012, 3019, 3023, 3027, 3034, 3037, 3045, 3048, 3069, 3078, 3085, 3094, 3099, 3859
Zero-point energy: 141.1 kcal/mol
Entropy at 298.15 K (vibrations below 60 cm^-1 counted as 60): 413.4 J/(mol K)
Rotational constants (GHz): 1.990, 0.791, 0.632

**O=C[C@H](O)[C@@H](O)CO, C4H8O4**

16
O=C[C@H](O)[C@@H](O)CO C4H8O4
H 1.750 0.551 -0.681
C 0.137 -0.957 -1.473
C -0.661 0.080 0.688
H -1.681 -0.321 0.620
O -0.182 1.504 2.522
O 0.998 1.156 -0.704
C -0.730 1.379 1.453
H 0.439 -0.373 2.188
H -0.704 -1.648 -1.366
O 0.161 -0.829 1.380
H -0.932 0.893 -1.265
O 1.347 -1.533 -1.019
H 0.279 -0.742 -2.530
C -0.153 0.342 -0.730
H 1.231 -1.701 -0.076
H -1.300 2.199 0.993

Harmonic vibrations (cm^-1): 72, 122, 169, 217, 271, 299, 326, 369, 425, 494, 566, 632, 724, 784, 827, 890, 962, 986, 1023, 1108, 1131, 1169, 1233, 1243, 1302, 1342, 1362, 1389, 1404, 1423, 1443, 1466, 1510, 1777, 2988, 2999, 3028, 3048, 3116, 3692, 3753, 3766
Zero-point energy: 81.3 kcal/mol
Entropy at 298.15 K (vibrations below 60 cm^-1 counted as 60): 374.5 J/(mol K)
Rotational constants (GHz): 3.815, 1.417, 1.253

**CC[C@H]1CCC[C@H]2SC[C@@H]3CNC[C@@H]3[C@@]12C(=O)OC, C15H25NO2S**

44
CC[C@H]1CCC[C@H]2SC[C@@H]3CNC[C@@H]3[C@@]12C(=O)OC C15H25NO2S
C 0.863 2.593 0.020
C 1.082 -1.783 1.045
H 0.546 -2.468 0.384
C 0.355 1.549 -0.971
O -1.754 -0.140 -1.877
H 0.598 -1.773 2.019
H 1.403 0.282 1.258
H -3.741 -1.156 2.325
S 1.503 1.305 -2.366
H 0.048 1.233 2.397
H 2.798 -2.514 -0.881
H -0.544 1.945 -1.447
C -0.209 2.912 1.059
C -2.338 -0.910 -2.932
C -1.847 -0.595 1.425
H 4.177 -1.788 -0.029
H 1.817 -1.078 -2.358
H -3.376 0.560 2.452
C 1.182 -0.381 0.424
C 2.496 -0.430 -0.419
C 3.090 -1.806 -0.093
H -1.563 1.906 2.397
H -1.817 -1.472 0.774
C -0.053 0.229 -0.268
C -0.656 -0.687 -1.329
H -3.891 -0.115 0.909
H 3.162 0.351 -0.049
H 1.777 2.241 0.502
C -1.187 0.605 0.736
H -1.637 -1.005 -3.757
H -1.959 1.080 0.122
N 2.495 -2.135 1.198
H 2.608 -3.115 1.419
H 0.180 3.617 1.795
C -0.723 1.653 1.747
H -3.219 -0.359 -3.239
C 2.345 -0.238 -1.917
H 1.132 3.491 -0.536
H -1.284 -0.859 2.321
H -2.607 -1.901 -2.575
O -0.244 -1.771 -1.663
H -1.046 3.407 0.558
H 3.330 -0.168 -2.379
C -3.296 -0.311 1.801

Harmonic vibrations (cm^-1): 40, 59, 74, 86, 97, 134, 140, 166, 173, 194, 196, 215, 244, 272, 277, 284, 290, 313, 337, 354, 367, 388, 405, 416, 438, 518, 561, 568, 604, 635, 678, 733, 754, 776, 790, 798, 841, 859, 873, 892, 903, 915, 969, 971, 978, 988, 1005, 1030, 1038, 1045, 1057, 1067, 1071, 1088, 1092, 1116, 1140, 1146, 1151, 1169, 1184, 1187, 1190, 1200, 1220, 1230, 1237, 1253, 1263, 1269, 1282, 1295, 1308, 1320, 1336, 1342, 1351, 1358, 1361, 1369, 1374, 1384, 1388, 1399, 1408, 1409, 1417, 1443, 1477, 1491, 1492, 1495, 1496, 1497, 1506, 1507, 1511, 1513, 1515, 1530, 1776, 2964, 3020, 3026, 3030, 3035, 3036, 3041, 3047, 3051, 3057, 3063, 3063, 3072, 3075, 3080, 3090, 3092, 3100, 3110, 3115, 3117, 3134, 3146, 3176, 3532
Zero-point energy: 245.4 kcal/mol
Entropy at 298.15 K (vibrations below 60 cm^-1 counted as 60): 572.4 J/(mol K)
Rotational constants (GHz): 0.411, 0.329, 0.319

**C=CC/N=C\CC1CC1, C8H13N**

22
C=CC/N=C\CC1CC1 C8H13N
H -1.445 0.772 -2.959
H -0.184 1.875 -0.128
C -0.092 1.998 0.942
H -0.043 0.690 2.716
N -0.992 -1.973 -0.174
H 2.123 1.844 0.847
H -1.274 -1.278 1.684
H 0.110 -1.047 -3.285
C -0.434 -0.964 -2.351
C 1.295 1.976 1.528
H 0.929 -2.009 -1.098
H -0.313 -3.008 -1.821
C -1.290 0.041 -2.179
H -1.861 0.145 -1.267
C 0.659 -0.482 0.993
H 1.387 -1.073 1.558
C -0.138 -2.041 -1.348
C 0.377 0.806 1.726
C -0.601 -1.292 0.825
H 1.498 2.615 2.373
H 1.105 -0.252 0.026
H -0.819 2.656 1.392

Harmonic vibrations (cm^-1): 33, 63, 81, 130, 178, 242, 298, 367, 382, 442, 554, 601, 636, 776, 786, 835, 854, 905, 926, 941, 965, 981, 1016, 1031, 1038, 1047, 1062, 1080, 1118, 1139, 1178, 1204, 1228, 1259, 1274, 1304, 1322, 1370, 1415, 1429, 1449, 1468, 1478, 1512, 1521, 1691, 1711, 3002, 3020, 3063, 3079, 3098, 3142, 3147, 3148, 3157, 3161, 3229, 3242, 3247
Zero-point energy: 121.6 kcal/mol
Entropy at 298.15 K (vibrations below 60 cm^-1 counted as 60): 408.2 J/(mol K)
Rotational constants (GHz): 2.663, 1.004, 0.842

**O=C(O)[C@H]([SiH3])CCCO, C5H12O3Si**

21
O=C(O)[C@H]([SiH3])CCCO C5H12O3Si
H 1.670 -2.585 -2.764
C -0.110 -0.446 -0.229
C -0.806 0.793 0.339
H 0.049 2.768 2.679
O -0.355 2.577 1.823
H -0.776 1.621 -0.373
H -3.250 0.119 -0.669
O 1.259 -1.797 -2.408
O 0.418 0.557 2.398
H 1.306 0.621 -1.453
C 1.314 -0.160 -0.690
Si -2.637 0.423 0.638
H 2.007 -2.182 -0.508
H 1.907 0.204 0.151
H -3.316 1.576 1.255
H 3.025 -1.149 -1.528
H -0.684 -0.834 -1.071
H -0.093 -1.222 0.539
C -0.171 1.254 1.611
H -2.749 -0.754 1.520
C 1.992 -1.385 -1.259

Harmonic vibrations (cm^-1): 42, 50, 74, 107, 120, 139, 166, 241, 262, 294, 308, 456, 519, 552, 576, 642, 660, 705, 757, 851, 879, 907, 935, 961, 964, 969, 1055, 1086, 1100, 1110, 1142, 1170, 1206, 1250, 1289, 1310, 1345, 1348, 1404, 1414, 1455, 1480, 1495, 1529, 1798, 2259, 2266, 2270, 3006, 3032, 3046, 3053, 3059, 3082, 3104, 3770, 3861
Zero-point energy: 105.7 kcal/mol
Entropy at 298.15 K (vibrations below 60 cm^-1 counted as 60): 449.5 J/(mol K)
Rotational constants (GHz): 1.917, 0.729, 0.584